Calculated positions (Å), relaxed molecules. Atoms in no particular order

atom x y z
N1 0.265 -0.975 -0.467
H2 0.603 2.461 0.143
O3 1.319 -1.013 0.220
H4 -1.611 -0.208 -0.888
H5 0.649 2.482 1.930
H6 1.061 -1.680 -2.244
C7 0.651 1.853 1.042
C8 -0.750 -0.179 -0.242
C9 0.217 -1.912 -1.602
O10 -0.752 0.100 2.345
H11 0.330 -2.909 -1.192
H12 -0.722 -1.810 -2.135
H13 1.503 1.180 1.041
S14 -0.814 0.886 1.155
O15 -1.946 1.726 0.897

SMILES: C/[N+]([O-])=C/S(C)(=O)=O

atom x y z
C1 -1.452 2.313 2.024
C2 -0.819 1.329 -0.512
H3 0.587 2.980 2.102
H4 -2.862 0.673 -0.578
C5 -1.771 2.804 3.333
C6 -0.490 0.808 -1.894
C7 -2.104 1.178 0.008
H8 -3.424 1.543 1.665
H9 3.544 -3.267 -0.314
H10 -0.629 -3.413 0.612
N11 -2.028 3.197 4.392
C12 1.476 -3.456 0.216
H13 -0.504 1.630 -2.608
C14 0.144 1.988 0.251
C15 2.355 -1.664 -1.106
H16 1.145 2.115 -0.141
H17 -1.258 0.095 -2.202
C18 0.009 -1.741 -0.583
C19 1.079 -1.095 -1.215
C20 -2.427 1.664 1.266
C21 2.559 -2.834 -0.397
H22 -0.988 -1.333 -0.635
C23 0.872 0.155 -1.976
C24 -0.163 2.476 1.512
S25 2.045 0.856 -2.870
H26 3.187 -1.171 -1.586
C27 0.200 -2.918 0.129
Cl28 1.724 -4.912 1.108

SMILES: N#Cc1ccc(CC(=S)c2ccc(Cl)cc2)cc1

atom x y z
O1 0.121 -0.701 2.630
C2 -0.600 1.551 -2.172
C3 1.821 -0.282 0.869
C4 0.019 2.339 -1.201
H5 1.901 -1.352 0.702
C6 -1.408 2.169 -3.184
N7 -2.058 2.668 -4.002
H8 0.460 -1.500 -1.159
C9 0.799 1.737 -0.226
C10 1.250 0.005 2.235
C11 -0.438 0.165 -2.161
O12 1.655 0.824 2.999
H13 -0.922 -0.438 -2.915
H14 1.280 2.347 0.529
C15 -1.936 -3.220 1.286
C16 -1.373 -2.197 2.113
N17 -2.423 -4.049 0.642
H18 -0.111 3.412 -1.218
N19 -0.282 -1.662 1.714
H20 2.814 0.162 0.873
C21 0.967 0.353 -0.206
C22 0.342 -0.426 -1.177
H23 -1.875 -1.907 3.029

SMILES: N#C/C=N/OC(=O)Cc1ccc(C#N)cc1